# Calculated proton affinities (gas phase, 298.15 K, machine-learned potential, ±0.5 kcal/mol)

## CC#CCN=CCCl

ion formed: atom; proton affinity (kcal/mol)
CC#CC[NH+]=CCCl: N; 221.1

## CC(=O)C=NCC1CCC1

CC(=O)C=[NH+]CC1CCC1: N; 218.9
CC(=[OH+])C=NCC1CCC1: O; 203.4

## CC(=O)C=NCOC(C)=O

CC(=O)C=[NH+]COC(C)=O: N; 213.6
CC(=O)C=NCOC(C)=[OH+]: O; 204.9
CC(=O)OCN=CC(C)=[OH+]: O; 198.9
CC(=O)C=NC[OH+]C(C)=O: O; 183.1